Calculated positions (bohr), relaxed molecules. Atoms in the order of the SMILES, hydrogens last

**[SiH3]/C=C\C=C/Br**

atom x y z
Si1 2.195 -2.166 2.860
C2 -0.539 0.021 2.519
C3 -1.434 1.041 0.362
C4 -0.360 0.601 -2.119
C5 -1.160 1.604 -4.296
Br6 -3.920 3.828 -4.583
H7 4.579 -0.746 3.167
H8 1.801 -3.736 5.130
H9 2.444 -3.832 0.639
H10 -1.525 0.541 4.240
H11 -3.057 2.290 0.430
H12 1.253 -0.653 -2.261
H13 -0.279 1.213 -6.090

**CC[C@@](N)(C#N)CNC(C)=O**

atom x y z
C1 1.004 3.549 -2.343
C2 -0.370 2.974 0.116
C3 -2.463 0.991 -0.116
N4 -3.607 0.619 2.374
C5 -4.351 1.854 -1.993
N6 -5.874 2.500 -3.422
C7 -1.467 -1.592 -1.004
N8 0.372 -2.583 0.731
C9 2.846 -2.882 0.088
C10 4.545 -3.811 2.180
O11 3.640 -2.472 -2.035
H12 -0.310 4.160 -3.805
H13 2.360 5.068 -2.045
H14 2.042 1.908 -3.025
H15 0.945 2.287 1.544
H16 -1.231 4.696 0.862
H17 -4.074 2.308 3.143
H18 -5.228 -0.387 2.222
H19 -3.069 -2.885 -1.165
H20 -0.577 -1.443 -2.848
H21 -0.132 -2.706 2.558
H22 5.202 -5.695 1.689
H23 6.184 -2.579 2.286
H24 3.612 -3.880 4.010